Enthalpies of isomers of C16H22N4 (computed, isolated molecules, 298.15 K, ±0.3 kcal/mol):

{"isomer": "C(=N\\c1nc2c(c3c1CCN3)CCCC2)/[C@H]1CCNC1", "delta_h_relative_to_the_lowest_isomer_listed_kcal_per_mol": 0.0}
{"isomer": "C(=N/c1nc2c(c3c1CCN3)CCCC2)/[C@H]1CCNC1", "delta_h_relative_to_the_lowest_isomer_listed_kcal_per_mol": 2.7}